## Geometry and vibrations of C#CC[C@@H](Cl)C[C@H]1CO1, C7H9ClO (computed, isolated molecules, Å, at the energy minimum)

18
C7H9ClO
C 0.4536 -0.4752 -0.2503
C -0.1716 -1.8373 -0.2779
C -0.0826 -2.7322 0.8724
H -0.1520 -3.8020 0.7274
C -0.4184 0.5767 -0.9102
H -0.4812 2.6783 -1.3416
H 0.2607 3.0406 2.7989
H -1.4263 0.5322 -0.5038
H 0.6043 -0.1756 0.7885
H 1.1417 2.0194 -1.2179
C 0.2328 2.7398 1.7810
C 0.1444 1.9892 -0.7759
H 1.4272 -0.4991 -0.7453
H -0.3210 -2.2767 -1.2572
O -1.2870 -2.0085 0.6029
Cl -0.5837 0.2195 -2.6642
C 0.2025 2.4138 0.6213
H 0.4567 -2.4032 1.7519

Vibrational wavenumbers, cm⁻¹: 54, 72, 88, 145, 156, 260, 319, 335, 353, 440, 448, 538, 650, 665, 720, 790, 870, 893, 930, 963, 970, 1062, 1094, 1109, 1141, 1165, 1177, 1219, 1238, 1291, 1297, 1321, 1355, 1392, 1457, 1472, 1482, 1536, 2177, 3040, 3056, 3092, 3102, 3112, 3117, 3151, 3208, 3460
Zero-point energy: 90.0 kcal/mol
Entropy at 298.15 K (vibrations below 60 cm^-1 counted as 60): 412.6 J/(mol K)
Rotational constants (GHz): 1.471, 1.020, 0.650